Conformers, computed (isolated molecules, atoms numbered as in the SMILES, hydrogens last, ±0.1 kcal/mol):

Cc1ccc([C@@](N)(C#N)CC(F)F)cc1

conformer  shape                                                                          relative energy (kcal/mol)
1          C4-C5-C6-N7 39°; C5-C6-N7-H21 -178°; C5-C6-C10-C11 -168°; C6-C10-C11-F12 -62°  0.00
2          C4-C5-C6-N7 45°; C5-C6-N7-H21 61°; C5-C6-C10-C11 -51°; C6-C10-C11-F12 178°     1.03
3          C4-C5-C6-N7 23°; C5-C6-N7-H21 175°; C5-C6-C10-C11 57°; C6-C10-C11-F12 -85°     1.64
4          C4-C5-C6-N7 -142°; C5-C6-N7-H21 166°; C5-C6-C10-C11 163°; C6-C10-C11-F12 173°  1.96
5          C4-C5-C6-N7 19°; C5-C6-N7-H21 52°; C5-C6-C10-C11 51°; C6-C10-C11-F12 179°      2.46

N#Cc1ccc(CC[C@@H](F)Br)cc1

conformer  shape                                                  relative energy (kcal/mol)
1          C5-C6-C7-C8 107°; C6-C7-C8-C9 -58°; C7-C8-C9-F10 176°  0.00
2          C5-C6-C7-C8 -88°; C6-C7-C8-C9 179°; C7-C8-C9-F10 -57°  0.53
3          C5-C6-C7-C8 75°; C6-C7-C8-C9 66°; C7-C8-C9-F10 -65°    1.61
4          C5-C6-C7-C8 111°; C6-C7-C8-C9 -72°; C7-C8-C9-F10 65°   2.27
5          C5-C6-C7-C8 110°; C6-C7-C8-C9 -70°; C7-C8-C9-F10 -45°  2.44

C/C=C/CCOC

conformer  shape                                                  relative energy (kcal/mol)
1          C2-C3-C4-C5 121°; C3-C4-C5-O6 64°; C4-C5-O6-C7 -178°   0.00
2          C2-C3-C4-C5 116°; C3-C4-C5-O6 177°; C4-C5-O6-C7 -180°  0.04
3          C2-C3-C4-C5 -119°; C3-C4-C5-O6 67°; C4-C5-O6-C7 -178°  0.57
4          C2-C3-C4-C5 0°; C3-C4-C5-O6 180°; C4-C5-O6-C7 -180°    0.75
5          C2-C3-C4-C5 5°; C3-C4-C5-O6 -71°; C4-C5-O6-C7 -179°    1.12